## Reaction enthalpies from bond strengths (calculated, isolated molecules, 298.15 K, bond dissociation enthalpies in kJ/mol, ±3 kJ/mol)

COC(=O)COc1cccc(C#N)c1 + [H][H] -> COC=O + COc1cccc(C#N)c1; broken C-C in COC(=O)COc1cccc(C#N)c1 371.5, H-H in [H][H] 435.4; formed C-H in COC=O 415.9, C-H in COc1cccc(C#N)c1 411.5; ΔH 806.9 - 827.4 = -20.5 kJ/mol

COC(=O)COc1cccc(CO)c1 + ClCl -> Cl + COC(=O)C(Cl)Oc1cccc(CO)c1; broken H-C in COC(=O)COc1cccc(CO)c1 377.0, Cl-Cl in ClCl 242.0; formed H-Cl in Cl 431.1, C-Cl in COC(=O)C(Cl)Oc1cccc(CO)c1 300.7; ΔH 619.0 - 731.8 = -112.8 kJ/mol